**Conformers of C=C/C=C\C(=O)C(F)F, computed (isolated molecules, atoms numbered as in the SMILES, hydrogens last, ±0.1 kcal/mol)**

conformer	shape	energy above the lowest (kcal/mol)
1	C1-C2-C3-C4 -180°; C3-C4-C5-O6 -1°; C4-C5-C7-F8 59°	0.00
2	C1-C2-C3-C4 179°; C3-C4-C5-O6 179°; C4-C5-C7-F8 -58°	3.28
3	C1-C2-C3-C4 -177°; C3-C4-C5-O6 178°; C4-C5-C7-F8 -67°	4.87

15
C=C/C=C\C(=O)C(F)F conformer 1, 0.00 kcal/mol
C -1.58 -2.68 -0.43
C -1.10 -1.49 -0.06
C 0.08 -0.93 -0.70
C 0.68 0.25 -0.43
C 0.25 1.21 0.58
O -0.71 1.12 1.32
C 1.12 2.46 0.70
F 1.14 3.12 -0.49
F 2.40 2.10 0.98
H -1.10 -3.26 -1.22
H -2.46 -3.10 0.04
H -1.57 -0.91 0.72
H 0.52 -1.54 -1.48
H 1.56 0.52 -1.00
H 0.76 3.13 1.47

15
C=C/C=C\C(=O)C(F)F conformer 2, 3.28 kcal/mol
C -2.46 -1.01 -0.59
C -1.28 -0.42 -0.35
C -0.33 -1.03 0.55
C 0.91 -0.65 0.94
C 1.75 0.51 0.57
O 2.85 0.64 1.07
C 1.34 1.59 -0.43
F 1.06 1.05 -1.64
F 0.22 2.24 -0.00
H -3.18 -0.57 -1.27
H -2.72 -1.95 -0.12
H -1.05 0.51 -0.84
H -0.68 -1.95 1.00
H 1.43 -1.28 1.64
H 2.15 2.31 -0.54

15
C=C/C=C\C(=O)C(F)F conformer 3, 4.87 kcal/mol
C 0.60 -1.56 2.13
C 0.32 -0.70 1.14
C -0.50 -1.11 0.01
C -0.86 -0.46 -1.11
C -0.51 0.89 -1.61
O -0.93 1.26 -2.68
C 0.40 1.82 -0.80
F -0.26 2.19 0.34
F 0.65 2.93 -1.50
H 0.23 -2.57 2.11
H 1.19 -1.26 2.98
H 0.68 0.31 1.21
H -0.87 -2.13 0.10
H -1.49 -0.98 -1.82
H 1.34 1.36 -0.52